Electron affinities of radicals (calculated, gas phase, 298.15 K, ±0.02 eV):

radical: anion | electron affinity (eV)
- [CH2]C(=O)NCSCBr: [CH2-]C(=O)NCSCBr | 2.109
- CC(=O)OOCCC[O]: CC(=O)OOCCC[O-] | 2.117
- C#CC([O])CC: C#CC([O-])CC | 2.291
- C#CC[CH]S(=O)(=O)C=C: C#CC[CH-]S(=O)(=O)C=C | 2.336
- [CH2]C(=O)OOCCCO: [CH2-]C(=O)OOCCCO | 2.426
- O=C(O)C(=O)[CH]O: O=C(O)C(=O)[CH-]O | 2.485
- Cc1cncc([O])c1: Cc1cncc([O-])c1 | 2.496
- [O]c1n[nH]nc1F: [O-]c1n[nH]nc1F | 2.677
- OC1=N[N]N=C1F: Oc1n[n-]nc1F | 3.177
- COCOC(=O)[N]CF: COCOC(=O)[N-]CF | 3.204
- CC(=O)[N]CSCBr: CC(=O)[N-]CSCBr | 3.235
- [C]#CC(O)CC: [C-]#CC(O)CC | 3.284
- [C]#CCCS(=O)(=O)C=C: [C-]#CCCS(=O)(=O)C=C | 3.440